# Calculated enthalpies of isomers (isolated molecules, 298.15 K)

## C11H20N2O2 (±1 kJ/mol)

isomer,enthalpy above the lowest of these (kJ/mol)
CN[C@@H]1C[C@H]2OCCCCC[C@H]2N1C=O,7
CN[C@@H]1C[C@@H]2OCCCCC[C@@H]2N1C=O,0
CN[C@@H]1C[C@H]2OCCCCC[C@@H]2N1C=O,8
CN[C@@H]1C[C@@H]2OCCCCC[C@H]2N1C=O,10

## C16H18N4O3S (±4 kJ/mol)

isomer,enthalpy above the lowest of these (kJ/mol)
O=C(Cc1nc(O)ncc1NO)[C@@H]1Cc2scnc2[C@@H]2CCC[C@H]12,0
CN1COCc2c1c(C(=O)O)c(SC1CCCC1)c1ncnnc21,27